Calculated bond strengths (isolated molecules, 298.15 K, machine-learned potential, ±0.5 kcal/mol)

CCCC(=O)C=[N+]=[N-]

{"bond": "C-C", "radicals_formed": "methyl radical ([CH3]) + [CH2]CC(=O)C=[N+]=[N-]", "bond_dissociation_enthalpy_kcal_per_mol": 88.9}
{"bond": "C-C", "radicals_formed": "ethyl radical ([CH2]C) + [CH2]C(=O)C=[N+]=[N-]", "bond_dissociation_enthalpy_kcal_per_mol": 83.3}
{"bond": "C-C", "radicals_formed": "[CH2]CC + [N-]=[N+]=C[C]=O", "bond_dissociation_enthalpy_kcal_per_mol": 83.0}
{"bond": "C-C", "radicals_formed": "CCC[C]=O + [CH]=[N+]=[N-]", "bond_dissociation_enthalpy_kcal_per_mol": 88.1}
{"bond": "C-H", "radicals_formed": "[CH2]CCC(=O)C=[N+]=[N-] + hydrogen atom ([H])", "bond_dissociation_enthalpy_kcal_per_mol": 101.5}
{"bond": "C-H", "radicals_formed": "C[CH]CC(=O)C=[N+]=[N-] + hydrogen atom ([H])", "bond_dissociation_enthalpy_kcal_per_mol": 97.9}
{"bond": "C-H", "radicals_formed": "CC[CH]C(=O)C=[N+]=[N-] + hydrogen atom ([H])", "bond_dissociation_enthalpy_kcal_per_mol": 93.1}
{"bond": "C-H", "radicals_formed": "CCCC(=O)[C]=[N+]=[N-] + hydrogen atom ([H])", "bond_dissociation_enthalpy_kcal_per_mol": 104.5}

CN(C)CC(=O)C=[N+]=[N-]

{"bond": "C-N", "radicals_formed": "methyl radical ([CH3]) + C[N]CC(=O)C=[N+]=[N-]", "bond_dissociation_enthalpy_kcal_per_mol": 78.4}
{"bond": "C-N", "radicals_formed": "C[N]C + [CH2]C(=O)C=[N+]=[N-]", "bond_dissociation_enthalpy_kcal_per_mol": 75.0}
{"bond": "C-C", "radicals_formed": "[CH2]N(C)C + [N-]=[N+]=C[C]=O", "bond_dissociation_enthalpy_kcal_per_mol": 76.0}
{"bond": "C-C", "radicals_formed": "CN(C)C[C]=O + [CH]=[N+]=[N-]", "bond_dissociation_enthalpy_kcal_per_mol": 88.9}
{"bond": "C-H", "radicals_formed": "[CH2]N(C)CC(=O)C=[N+]=[N-] + hydrogen atom ([H])", "bond_dissociation_enthalpy_kcal_per_mol": 95.2}
{"bond": "C-H", "radicals_formed": "CN(C)[CH]C(=O)C=[N+]=[N-] + hydrogen atom ([H])", "bond_dissociation_enthalpy_kcal_per_mol": 82.0}
{"bond": "C-H", "radicals_formed": "CN(C)CC(=O)[C]=[N+]=[N-] + hydrogen atom ([H])", "bond_dissociation_enthalpy_kcal_per_mol": 105.5}

COCC(=O)C=[N+]=[N-]

{"bond": "C-O", "radicals_formed": "methyl radical ([CH3]) + [N-]=[N+]=CC(=O)C[O]", "bond_dissociation_enthalpy_kcal_per_mol": 83.4}
{"bond": "C-O", "radicals_formed": "methoxy radical (C[O]) + [CH2]C(=O)C=[N+]=[N-]", "bond_dissociation_enthalpy_kcal_per_mol": 77.8}
{"bond": "C-C", "radicals_formed": "[CH2]OC + [N-]=[N+]=C[C]=O", "bond_dissociation_enthalpy_kcal_per_mol": 77.6}
{"bond": "C-C", "radicals_formed": "COC[C]=O + [CH]=[N+]=[N-]", "bond_dissociation_enthalpy_kcal_per_mol": 87.8}
{"bond": "C-H", "radicals_formed": "[CH2]OCC(=O)C=[N+]=[N-] + hydrogen atom ([H])", "bond_dissociation_enthalpy_kcal_per_mol": 96.7}
{"bond": "C-H", "radicals_formed": "CO[CH]C(=O)C=[N+]=[N-] + hydrogen atom ([H])", "bond_dissociation_enthalpy_kcal_per_mol": 87.0}
{"bond": "C-H", "radicals_formed": "COCC(=O)[C]=[N+]=[N-] + hydrogen atom ([H])", "bond_dissociation_enthalpy_kcal_per_mol": 104.4}

N#CCCC(=O)C=[N+]=[N-]

{"bond": "C-C", "radicals_formed": "[C]#N + [CH2]CC(=O)C=[N+]=[N-]", "bond_dissociation_enthalpy_kcal_per_mol": 120.1}
{"bond": "C-C", "radicals_formed": "[CH2]C#N + [CH2]C(=O)C=[N+]=[N-]", "bond_dissociation_enthalpy_kcal_per_mol": 77.5}
{"bond": "C-C", "radicals_formed": "[CH2]CC#N + [N-]=[N+]=C[C]=O", "bond_dissociation_enthalpy_kcal_per_mol": 84.1}
{"bond": "C-C", "radicals_formed": "N#CCC[C]=O + [CH]=[N+]=[N-]", "bond_dissociation_enthalpy_kcal_per_mol": 89.6}
{"bond": "C-H", "radicals_formed": "N#C[CH]CC(=O)C=[N+]=[N-] + hydrogen atom ([H])", "bond_dissociation_enthalpy_kcal_per_mol": 92.7}
{"bond": "C-H", "radicals_formed": "N#CC[CH]C(=O)C=[N+]=[N-] + hydrogen atom ([H])", "bond_dissociation_enthalpy_kcal_per_mol": 95.4}
{"bond": "C-H", "radicals_formed": "N#CCCC(=O)[C]=[N+]=[N-] + hydrogen atom ([H])", "bond_dissociation_enthalpy_kcal_per_mol": 105.7}

[N-]=[N+]=CC(=O)CC=O

{"bond": "C-C", "radicals_formed": "[CH]=[N+]=[N-] + O=[C]CC=O", "bond_dissociation_enthalpy_kcal_per_mol": 89.9}
{"bond": "C-C", "radicals_formed": "[N-]=[N+]=C[C]=O + [CH2]C=O", "bond_dissociation_enthalpy_kcal_per_mol": 75.3}
{"bond": "C-C", "radicals_formed": "[CH2]C(=O)C=[N+]=[N-] + formyl radical ([CH]=O)", "bond_dissociation_enthalpy_kcal_per_mol": 77.0}
{"bond": "C-H", "radicals_formed": "[N-]=[N+]=[C]C(=O)CC=O + hydrogen atom ([H])", "bond_dissociation_enthalpy_kcal_per_mol": 105.7}
{"bond": "C-H", "radicals_formed": "[N-]=[N+]=CC(=O)[CH]C=O + hydrogen atom ([H])", "bond_dissociation_enthalpy_kcal_per_mol": 89.9}
{"bond": "C-H", "radicals_formed": "[N-]=[N+]=CC(=O)C[C]=O + hydrogen atom ([H])", "bond_dissociation_enthalpy_kcal_per_mol": 89.9}

[N-]=[N+]=CC(=O)CCO

{"bond": "C-C", "radicals_formed": "[CH]=[N+]=[N-] + O=[C]CCO", "bond_dissociation_enthalpy_kcal_per_mol": 89.3}
{"bond": "C-C", "radicals_formed": "[N-]=[N+]=C[C]=O + [CH2]CO", "bond_dissociation_enthalpy_kcal_per_mol": 85.3}
{"bond": "C-C", "radicals_formed": "[CH2]C(=O)C=[N+]=[N-] + [CH2]O", "bond_dissociation_enthalpy_kcal_per_mol": 83.1}
{"bond": "C-O", "radicals_formed": "[CH2]CC(=O)C=[N+]=[N-] + hydroxyl radical ([OH])", "bond_dissociation_enthalpy_kcal_per_mol": 95.6}
{"bond": "C-H", "radicals_formed": "[N-]=[N+]=[C]C(=O)CCO + hydrogen atom ([H])", "bond_dissociation_enthalpy_kcal_per_mol": 105.2}
{"bond": "C-H", "radicals_formed": "[N-]=[N+]=CC(=O)[CH]CO + hydrogen atom ([H])", "bond_dissociation_enthalpy_kcal_per_mol": 95.1}
{"bond": "C-H", "radicals_formed": "[N-]=[N+]=CC(=O)C[CH]O + hydrogen atom ([H])", "bond_dissociation_enthalpy_kcal_per_mol": 94.8}
{"bond": "O-H", "radicals_formed": "[N-]=[N+]=CC(=O)CC[O] + hydrogen atom ([H])", "bond_dissociation_enthalpy_kcal_per_mol": 107.7}

[N-]=[N+]=CC(=O)CO

{"bond": "C-C", "radicals_formed": "[CH]=[N+]=[N-] + O=[C]CO", "bond_dissociation_enthalpy_kcal_per_mol": 90.2}
{"bond": "C-C", "radicals_formed": "[N-]=[N+]=C[C]=O + [CH2]O", "bond_dissociation_enthalpy_kcal_per_mol": 80.7}
{"bond": "C-O", "radicals_formed": "[CH2]C(=O)C=[N+]=[N-] + hydroxyl radical ([OH])", "bond_dissociation_enthalpy_kcal_per_mol": 89.2}
{"bond": "C-H", "radicals_formed": "[N-]=[N+]=[C]C(=O)CO + hydrogen atom ([H])", "bond_dissociation_enthalpy_kcal_per_mol": 105.3}
{"bond": "C-H", "radicals_formed": "[N-]=[N+]=CC(=O)[CH]O + hydrogen atom ([H])", "bond_dissociation_enthalpy_kcal_per_mol": 82.4}
{"bond": "O-H", "radicals_formed": "[N-]=[N+]=CC(=O)C[O] + hydrogen atom ([H])", "bond_dissociation_enthalpy_kcal_per_mol": 107.8}

[N-]=[N+]=CC(=O)C[N+](=O)[O-]

{"bond": "C-C", "radicals_formed": "[CH]=[N+]=[N-] + O=[C]C[N+](=O)[O-]", "bond_dissociation_enthalpy_kcal_per_mol": 91.1}
{"bond": "C-C", "radicals_formed": "[N-]=[N+]=C[C]=O + [CH2][N+](=O)[O-]", "bond_dissociation_enthalpy_kcal_per_mol": 80.1}
{"bond": "C-H", "radicals_formed": "[N-]=[N+]=[C]C(=O)C[N+](=O)[O-] + hydrogen atom ([H])", "bond_dissociation_enthalpy_kcal_per_mol": 107.1}
{"bond": "C-H", "radicals_formed": "[N-]=[N+]=CC(=O)[CH][N+](=O)[O-] + hydrogen atom ([H])", "bond_dissociation_enthalpy_kcal_per_mol": 96.0}
{"bond": "C-N", "radicals_formed": "[CH2]C(=O)C=[N+]=[N-] + O=[N+][O-]", "bond_dissociation_enthalpy_kcal_per_mol": 52.3}